Bond lengths and angles of NS(=O)(=O)c1[nH]ncc1C[C@@H]1Cc2nnncc2[C@@H]1Cl (calculated, gas phase, atoms numbered as in the SMILES, hydrogens last)

bond: length (Å)
- N1-S2: 1.626
- S2=O3: 1.423
- S2=O4: 1.425
- S2-C5: 1.742
- C5:N6: 1.354
- N6:N7: 1.333
- N7:C8: 1.333
- C8:C9: 1.411
- C9-C10: 1.496
- C10-C11: 1.523
- C11-C12: 1.539
- C12-C13: 1.499
- C13:N14: 1.326
- N14:N15: 1.334
- N15:N16: 1.318
- N16:C17: 1.343
- C17:C18: 1.373
- C18-C19: 1.496
- C19-Cl20: 1.807
- C9:C5: 1.384
- C19-C11: 1.542
- C18:C13: 1.387

angle: value (degrees)
- N1-S2-O3: 105.9
- N1-S2-O4: 106.2
- N1-S2-C5: 108.0
- O3-S2-O4: 123.5
- O3-S2-C5: 107.2
- O4-S2-C5: 105.4
- S2-C5-N6: 120.4
- S2-C5-C9: 132.2
- N6-C5-C9: 107.4
- C5-N6-N7: 112.5
- N6-N7-C8: 104.6
- N7-C8-C9: 112.3
- C8-C9-C10: 128.7
- C8-C9-C5: 103.1